## Calculated isomers (isolated molecules, 298.15 K, from a machine-learned potential, ±0.8 kJ/mol)

### C5H11NO

isomer: enthalpy above the lowest of these (kJ/mol)
CC[C@H](O)/C=C/N: 3
CC[C@H](O)/C=C\N: 0

### C3H5BF3NO3

OB(O)[C@H]1C[N@]1OC(F)(F)F: 0
OB(O)[C@H]1C[N@@]1OC(F)(F)F: 0